# Torsional energies, computed (gas phase, the rest relaxed at each angle, atoms numbered as in the SMILES, hydrogens last, machine-learned potential, ±0.1 kcal/mol)

## C[S@@](=O)/C=C/c1ccncc1

C4-C5-C6-C7 angle (degrees): energy (kcal/mol)
- -120: 1.9
- -60: 2.2
- 0: 0.0
- 60: 2.0
- 120: 2.2
- 180: 0.0

## S=C=NCCCl

C2-N3-C4-C5 angle (degrees): energy (kcal/mol)
- -120: 0.4
- -60: 0.1
- 0: 0.0
- 60: 0.1
- 120: 0.4
- 180: 0.4

## CC(=O)/C=C/O

C1-C2-C4-C5 angle (degrees): energy (kcal/mol)
- -120: 4.6
- -60: 5.4
- 0: 0.8
- 60: 5.4
- 120: 4.6
- 180: 0.0

## CN(C)/C=C/[N+](=O)[O-]

C4-C5-N6-O7 angle (degrees): energy (kcal/mol)
- -120: 6.0
- -60: 6.0
- 0: 0.0
- 60: 6.0
- 120: 6.0
- 180: 0.0